Conformers (computed, gas phase, atoms numbered as in the SMILES, hydrogens last, ±0.4 kJ/mol):

**COC[C@]1(NC(=O)[C@]2(B(O)O)CCO[C@@H](S(N)(=O)=O)C2)[C@@H](Cl)[C@H]1C**

conformer,shape,relative energy (kJ/mol)
1,C1-O2-C3-C4 177°; O2-C3-C4-N5 179°; C3-C4-N5-C6 78°; C4-N5-C6-O7 -9°; N5-C6-C8-B9 63°,0.00
2,C1-O2-C3-C4 174°; O2-C3-C4-N5 -67°; C3-C4-N5-C6 89°; C4-N5-C6-O7 2°; N5-C6-C8-B9 53°; C6 on C8 equatorial; B9 on C8 axial; S16 on C15 axial,2.35

**COC[C@]1(NN)C[C@H]2C[C@H](F)c3snnc3[C@H]21**

conformer,shape,relative energy (kJ/mol)
1,C1-O2-C3-C4 177°; O2-C3-C4-N5 175°; C3-C4-N5-N6 60°; C4-N5-N6-H24 -157°; hydrogen bond N6-H···N15 2.26 Å,0.00
2,C1-O2-C3-C4 -90°; O2-C3-C4-N5 71°; C3-C4-N5-N6 61°; C4-N5-N6-H24 -157°; hydrogen bond N6-H···N15 2.26 Å,4.21
3,C1-O2-C3-C4 -88°; O2-C3-C4-N5 68°; C3-C4-N5-N6 66°; C4-N5-N6-H24 -82°,9.10
4,C1-O2-C3-C4 -75°; O2-C3-C4-N5 -41°; C3-C4-N5-N6 -54°; C4-N5-N6-H24 -157°,9.96
5,C1-O2-C3-C4 180°; O2-C3-C4-N5 -178°; C3-C4-N5-N6 -62°; C4-N5-N6-H24 -152°,10.54

**COC[C@]1(NN)C[C@H]2C[C@H](F)c3snnc3[C@@H]21**

conformer,shape,relative energy (kJ/mol)
1,C1-O2-C3-C4 -176°; O2-C3-C4-N5 64°; C3-C4-N5-N6 -173°; C4-N5-N6-H24 95°,0.00
2,C1-O2-C3-C4 173°; O2-C3-C4-N5 -176°; C3-C4-N5-N6 75°; C4-N5-N6-H24 25°,3.43
3,C1-O2-C3-C4 -163°; O2-C3-C4-N5 -45°; C3-C4-N5-N6 -55°; C4-N5-N6-H24 89°,4.22
4,C1-O2-C3-C4 -177°; O2-C3-C4-N5 69°; C3-C4-N5-N6 -69°; C4-N5-N6-H24 30°; hydrogen bond N6-H···O2 2.11 Å,5.30
5,C1-O2-C3-C4 -176°; O2-C3-C4-N5 -65°; C3-C4-N5-N6 79°; C4-N5-N6-H24 -81°,8.59